Electron affinities of radicals (calculated, gas phase, 298.15 K, ±0.02 eV)

radical: anion | electron affinity (eV)
- O=C(Cc1ccc(F)cc1)[C](O)C1CC1: O=C(Cc1ccc(F)cc1)[C-](O)C1CC1 | 1.569
- C#CCO[CH]C=O: C#CCO[CH-]C=O | 1.729
- [CH2]C(=O)c1cccc(CCSC)c1: [CH2-]C(=O)c1cccc(CCSC)c1 | 2.188
- [O]Cc1ccc2cccnc2c1: [O-]Cc1ccc2cccnc2c1 | 2.316
- O=C([CH]c1ccc(F)cc1)C(O)C1CC1: O=C([CH-]c1ccc(F)cc1)C(O)C1CC1 | 2.516
- CC(=O)C(=O)[CH]OC(F)(F)F: CC(=O)C(=O)[CH-]OC(F)(F)F | 2.619
- [O]C(C(=O)Cc1ccc(F)cc1)C1CC1: O=C(Cc1ccc(F)cc1)C([O-])C1CC1 | 2.794
- [CH2]C(=O)C(=O)COC(F)(F)F: [CH2-]C(=O)C(=O)COC(F)(F)F | 2.803
- [C]#CCOCC=O: [C-]#CCOCC=O | 3.444